## Geometry and vibrations, calculated (isolated molecules, Å, at the energy minimum)

### NC/C=C/C(=O)CO, C5H9NO2

Frequencies (harmonic, cm-1): 58, 88, 118, 175, 206, 244, 275, 323, 410, 439, 543, 574, 744, 779, 859, 916, 937, 1000, 1016, 1034, 1089, 1132, 1160, 1188, 1255, 1290, 1317, 1328, 1357, 1431, 1462, 1492, 1494, 1660, 1696, 1750, 2980, 3004, 3034, 3053, 3165, 3189, 3509, 3598, 3712
Zero-point energy: 3.849 eV
Entropy at 298.15 K (vibrations below 60 cm^-1 counted as 60): 392.3 J/(mol K)
Rotational constants (GHz): 5.997, 0.843, 0.749

17
C5H9NO2
N -1.2186 0.8067 -2.3480
C -1.4445 -0.5468 -1.8620
C -0.7446 -0.8137 -0.5713
C 0.0972 0.0283 0.0334
C 0.7369 -0.3311 1.3132
O 0.5176 -1.3668 1.9145
C 1.7186 0.6630 1.8877
O 2.2548 0.2120 3.0946
H -1.6008 0.9107 -3.2771
H -1.7000 1.4728 -1.7578
H -1.0609 -1.2479 -2.6071
H -2.5035 -0.8007 -1.7277
H -0.9455 -1.7658 -0.0922
H 0.3449 0.9815 -0.4150
H 2.5064 0.8314 1.1453
H 1.1969 1.6169 2.0230
H 1.8450 -0.6508 3.2466

### NCCC(=O)/C=C/CBr, C6H10BrNO

Frequencies (harmonic, cm-1): 38, 46, 68, 140, 154, 174, 254, 286, 305, 323, 433, 511, 548, 606, 675, 766, 827, 883, 898, 919, 953, 1004, 1066, 1092, 1126, 1139, 1182, 1231, 1234, 1246, 1308, 1328, 1356, 1404, 1432, 1451, 1486, 1508, 1658, 1690, 1733, 3013, 3036, 3084, 3089, 3104, 3170, 3172, 3185, 3511, 3596
Zero-point energy: 4.243 eV
Entropy at 298.15 K (vibrations below 60 cm^-1 counted as 60): 436.0 J/(mol K)
Rotational constants (GHz): 3.457, 0.313, 0.301

19
C6H10BrNO
N -0.0268 1.8015 2.6041
C -0.0758 2.2462 1.2136
C 0.2441 1.0893 0.2858
C -0.8253 0.0194 0.3023
O -1.8420 0.1424 0.9615
C -0.6402 -1.2012 -0.5152
C 0.4516 -1.4690 -1.2391
C 0.6029 -2.7097 -2.0361
Br 0.7616 -2.2558 -3.9313
H -0.0581 2.5982 3.2249
H -0.8497 1.2459 2.7981
H 0.6819 3.0169 1.0763
H -1.0412 2.6755 0.9287
H 1.1954 0.6403 0.5782
H 0.3544 1.4378 -0.7446
H -1.4739 -1.8928 -0.4878
H 1.2803 -0.7728 -1.2696
H 1.5165 -3.2461 -1.8008
H -0.2558 -3.3660 -1.9488